Effects of one substituent, calculated (isolated molecules, 298.15 K, ±0.5 kcal/mol)

Bond dissociation enthalpy

| substituent | molecule | product | bond dissociation enthalpy (kcal/mol) |
| --- | --- | --- | --- |
| tert-butyl | CC(C)(C)c1ccc2nc(Br)[nH]c2c1 | CC(C)(C)c1[c]c2[nH]c(Br)nc2cc1 + [H] | 112.5 |
| methylthio | CSc1ccc2nc(Br)[nH]c2c1 | CSc1[c]c2[nH]c(Br)nc2cc1 + [H] | 113.0 |
| isopropyl | CC(C)c1ccc2nc(Br)[nH]c2c1 | CC(C)c1[c]c2[nH]c(Br)nc2cc1 + [H] | 113.4 |
| acetyl | CC(=O)c1ccc2nc(Br)[nH]c2c1 | CC(=O)c1[c]c2[nH]c(Br)nc2cc1 + [H] | 113.5 |
| vinyl | C=Cc1ccc2nc(Br)[nH]c2c1 | C=Cc1[c]c2[nH]c(Br)nc2cc1 + [H] | 113.6 |
| ethyl | CCc1ccc2nc(Br)[nH]c2c1 | CCc1[c]c2[nH]c(Br)nc2cc1 + [H] | 113.7 |
| methoxy | COc1ccc2nc(Br)[nH]c2c1 | COc1[c]c2[nH]c(Br)nc2cc1 + [H] | 114.0 |
| cyclopropyl | Brc1nc2ccc(C3CC3)cc2[nH]1 | Brc1nc2ccc(C3CC3)[c]c2[nH]1 + [H] | 114.0 |
| mercapto | Sc1ccc2nc(Br)[nH]c2c1 | Sc1[c]c2[nH]c(Br)nc2cc1 + [H] | 114.1 |
| aminomethyl | NCc1ccc2nc(Br)[nH]c2c1 | NCc1[c]c2[nH]c(Br)nc2cc1 + [H] | 114.1 |
| hydroxymethyl | OCc1ccc2nc(Br)[nH]c2c1 | OCc1[c]c2[nH]c(Br)nc2cc1 + [H] | 114.7 |
| formyl | O=Cc1ccc2nc(Br)[nH]c2c1 | O=Cc1[c]c2[nH]c(Br)nc2cc1 + [H] | 115.0 |
| methoxycarbonyl | COC(=O)c1ccc2nc(Br)[nH]c2c1 | COC(=O)c1[c]c2[nH]c(Br)nc2cc1 + [H] | 115.0 |
| hydroxy | Oc1ccc2nc(Br)[nH]c2c1 | Oc1[c]c2[nH]c(Br)nc2cc1 + [H] | 115.0 |
| bromo | Brc1ccc2nc(Br)[nH]c2c1 | Brc1[c]c2[nH]c(Br)nc2cc1 + [H] | 115.0 |
| trifluoromethyl | FC(F)(F)c1ccc2nc(Br)[nH]c2c1 | FC(F)(F)c1[c]c2[nH]c(Br)nc2cc1 + [H] | 115.3 |
| chloro | Clc1ccc2nc(Br)[nH]c2c1 | Clc1[c]c2[nH]c(Br)nc2cc1 + [H] | 115.6 |
| cyano | N#Cc1ccc2nc(Br)[nH]c2c1 | N#Cc1[c]c2[nH]c(Br)nc2cc1 + [H] | 115.6 |
| methylsulfonyl | CS(=O)(=O)c1ccc2nc(Br)[nH]c2c1 | CS(=O)(=O)c1[c]c2[nH]c(Br)nc2cc1 + [H] | 115.8 |
| fluoro | Fc1ccc2nc(Br)[nH]c2c1 | Fc1[c]c2[nH]c(Br)nc2cc1 + [H] | 116.4 |

| substituent | molecule | product | bond dissociation enthalpy (kcal/mol) |
| --- | --- | --- | --- |
| tert-butyl | CC(C)(C)c1ccc(S(C)(=O)=O)[nH]1 | CC(C)(C)c1[c]cc(S(C)(=O)=O)[nH]1 + [H] | 119.2 |
| phenyl | CS(=O)(=O)c1ccc(-c2ccccc2)[nH]1 | CS(=O)(=O)c1c[c]c(-c2ccccc2)[nH]1 + [H] | 119.4 |
| cyclopropyl | CS(=O)(=O)c1ccc(C2CC2)[nH]1 | CS(=O)(=O)c1c[c]c(C2CC2)[nH]1 + [H] | 119.4 |
| ethyl | CCc1ccc(S(C)(=O)=O)[nH]1 | CCc1[c]cc(S(C)(=O)=O)[nH]1 + [H] | 119.5 |
| acetyl | CC(=O)c1ccc(S(C)(=O)=O)[nH]1 | CC(=O)c1[c]cc(S(C)(=O)=O)[nH]1 + [H] | 119.5 |
| aminomethyl | CS(=O)(=O)c1ccc(CN)[nH]1 | CS(=O)(=O)c1c[c]c(CN)[nH]1 + [H] | 119.6 |
| methyl | Cc1ccc(S(C)(=O)=O)[nH]1 | Cc1[c]cc(S(C)(=O)=O)[nH]1 + [H] | 119.6 |
| dimethylamino | CN(C)c1ccc(S(C)(=O)=O)[nH]1 | CN(C)c1[c]cc(S(C)(=O)=O)[nH]1 + [H] | 119.7 |
| H | CS(=O)(=O)c1ccc[nH]1 | CS(=O)(=O)c1c[c]c[nH]1 + [H] | 119.8 |
| vinyl | C=Cc1ccc(S(C)(=O)=O)[nH]1 | C=Cc1[c]cc(S(C)(=O)=O)[nH]1 + [H] | 119.8 |
| formyl | CS(=O)(=O)c1ccc(C=O)[nH]1 | CS(=O)(=O)c1c[c]c(C=O)[nH]1 + [H] | 120.0 |
| amino | CS(=O)(=O)c1ccc(N)[nH]1 | CS(=O)(=O)c1c[c]c(N)[nH]1 + [H] | 120.0 |
| acetamido | CC(=O)Nc1ccc(S(C)(=O)=O)[nH]1 | CC(=O)Nc1[c]cc(S(C)(=O)=O)[nH]1 + [H] | 120.2 |
| methoxy | COc1ccc(S(C)(=O)=O)[nH]1 | COc1[c]cc(S(C)(=O)=O)[nH]1 + [H] | 120.3 |
| mercapto | CS(=O)(=O)c1ccc(S)[nH]1 | CS(=O)(=O)c1c[c]c(S)[nH]1 + [H] | 120.3 |
| methoxycarbonyl | COC(=O)c1ccc(S(C)(=O)=O)[nH]1 | COC(=O)c1[c]cc(S(C)(=O)=O)[nH]1 + [H] | 120.5 |
| carboxy | CS(=O)(=O)c1ccc(C(=O)O)[nH]1 | CS(=O)(=O)c1c[c]c(C(=O)O)[nH]1 + [H] | 120.6 |
| trifluoromethyl | CS(=O)(=O)c1ccc(C(F)(F)F)[nH]1 | CS(=O)(=O)c1c[c]c(C(F)(F)F)[nH]1 + [H] | 120.9 |
| bromo | CS(=O)(=O)c1ccc(Br)[nH]1 | CS(=O)(=O)c1c[c]c(Br)[nH]1 + [H] | 120.9 |
| chloro | CS(=O)(=O)c1ccc(Cl)[nH]1 | CS(=O)(=O)c1c[c]c(Cl)[nH]1 + [H] | 121.0 |

Imine formation with methylamine with CN

| substituent | molecule | product | reaction enthalpy (kcal/mol) |
| --- | --- | --- | --- |
| sulfooxy | CCC(=O)COS(=O)(=O)O | CCC(COS(=O)(=O)O)=NC + O | -4.2 |
| carboxy | CCC(=O)CC(=O)O | CCC(CC(=O)O)=NC + O | -2.3 |
| chloro | CCC(=O)CCl | CCC(CCl)=NC + O | -0.9 |
| methylsulfonyl | CCC(=O)CS(C)(=O)=O | CCC(CS(C)(=O)=O)=NC + O | -0.8 |
| hydroxy | CCC(=O)CO | CCC(CO)=NC + O | -0.7 |
| acetamido | CCC(=O)CNC(C)=O | CCC(CNC(C)=O)=NC + O | -0.5 |
| methoxycarbonyl | CCC(=O)CC(=O)OC | CCC(CC(=O)OC)=NC + O | 0.0 |
| mercapto | CCC(=O)CS | CCC(CS)=NC + O | 0.0 |
| hydroxymethyl | CCC(=O)CCO | CCC(CCO)=NC + O | 0.0 |
| dimethylamino | CCC(=O)CN(C)C | CCC(CN(C)C)=NC + O | 0.2 |
| H | CCC(C)=O | CCC(C)=NC + O | 0.3 |
| methylthio | CCC(=O)CSC | CCC(CSC)=NC + O | 0.3 |
| fluoro | CCC(=O)CF | CCC(CF)=NC + O | 0.4 |
| carbamoyl | CCC(=O)CC(N)=O | CCC(CC(N)=O)=NC + O | 0.5 |
| cyclopropyl | CCC(=O)CC1CC1 | CCC(CC1CC1)=NC + O | 0.8 |
| amino | CCC(=O)CN | CCC(CN)=NC + O | 0.8 |
| aminomethyl | CCC(=O)CCN | CCC(CCN)=NC + O | 1.3 |
| tert-butyl | CCC(=O)CC(C)(C)C | CCC(CC(C)(C)C)=NC + O | 1.6 |
| methyl | CCC(=O)CC | CCC(CC)=NC + O | 1.7 |
| isopropyl | CCC(=O)CC(C)C | CCC(CC(C)C)=NC + O | 1.7 |